# Bond lengths and angles (computed, gas phase, atoms numbered as in the SMILES, hydrogens last)

## COc1cc(N(N)/C=C\CCO)cc(S(C)(=O)=O)c1

bond,length (Å)
C1-O2,1.416
O2-C3,1.356
C3:C4,1.391
C4:C5,1.402
C5-N6,1.399
N6-N7,1.421
N6-C8,1.425
C8=C9,1.332
C9-C10,1.497
C10-C11,1.526
C11-O12,1.421
C5:C13,1.396
C13:C14,1.390
C14-S15,1.766
S15-C16,1.768
S15=O17,1.434
S15=O18,1.433
C14:C19,1.383
C19:C3,1.396

angle,value (degrees)
C1-O2-C3,117.2
O2-C3-C4,123.6
O2-C3-C19,115.5
C4-C3-C19,120.9
C3-C4-C5,120.0
C4-C5-N6,120.6
C4-C5-C13,119.9
N6-C5-C13,119.5
C5-N6-N7,115.0
C5-N6-C8,117.7
N7-N6-C8,113.0
N6-C8-C9,122.2
C8-C9-C10,124.7
C9-C10-C11,112.7

## COc1cc(N(N)P(C)C)ccn1

bond,length (Å)
C1-O2,1.425
O2-C3,1.349
C3:C4,1.401
C4:C5,1.389
C5-N6,1.390
N6-N7,1.412
N6-P8,1.726
P8-C9,1.827
P8-C10,1.827
C5:C11,1.414
C11:C12,1.373
C12:N13,1.348
N13:C3,1.317

angle,value (degrees)
C1-O2-C3,116.0
O2-C3-C4,115.3
O2-C3-N13,119.4
C4-C3-N13,125.3
C3-C4-C5,118.5
C4-C5-N6,121.3
C4-C5-C11,117.1
N6-C5-C11,121.5
C5-N6-N7,118.8
C5-N6-P8,123.9
N7-N6-P8,117.4
N6-P8-C9,100.5
N6-P8-C10,100.5
C9-P8-C10,99.0

## COc1cc(N)cc(CN)c1OC

bond,length (Å)
C1-O2,1.414
O2-C3,1.358
C3:C4,1.391
C4:C5,1.398
C5-N6,1.401
C5:C7,1.390
C7:C8,1.394
C8-C9,1.509
C9-N10,1.463
C8:C11,1.390
C11-O12,1.376
O12-C13,1.424
C11:C3,1.401

angle,value (degrees)
C1-O2-C3,117.0
O2-C3-C4,124.0
O2-C3-C11,116.0
C4-C3-C11,120.0
C3-C4-C5,120.1
C4-C5-N6,119.6
C4-C5-C7,119.5
N6-C5-C7,120.8
C5-C7-C8,120.7
C7-C8-C9,121.1
C7-C8-C11,119.6
C9-C8-C11,119.2
C8-C9-N10,114.9
C8-C11-O12,119.3